## Geometry and vibrations (calculated, isolated molecules, Å, at the energy minimum)

### C[C@@](N)(c1cccnc1)[C@@H](N)NC(=O)[C@H]1CN[C@@H](C(F)(F)F)C1, C14H20F3N5O

Harmonic vibrations (cm^-1): 24, 30, 38, 50, 58, 62, 67, 96, 108, 177, 196, 223, 227, 233, 245, 267, 272, 288, 313, 320, 335, 340, 361, 378, 405, 407, 436, 460, 473, 511, 542, 578, 583, 598, 621, 645, 652, 679, 692, 731, 742, 754, 782, 823, 832, 868, 890, 904, 913, 939, 943, 952, 972, 984, 989, 1001, 1014, 1023, 1041, 1045, 1059, 1069, 1092, 1097, 1115, 1130, 1153, 1161, 1167, 1177, 1203, 1217, 1226, 1233, 1252, 1264, 1271, 1292, 1305, 1307, 1316, 1328, 1338, 1350, 1368, 1380, 1387, 1406, 1423, 1436, 1450, 1452, 1502, 1506, 1512, 1518, 1524, 1565, 1616, 1636, 1649, 1656, 1744, 2996, 3008, 3038, 3053, 3088, 3102, 3111, 3126, 3131, 3142, 3174, 3190, 3198, 3212, 3485, 3491, 3513, 3549, 3564, 3578
Zero-point energy: 925 kJ/mol
Entropy at 298.15 K (vibrations below 60 cm^-1 counted as 60): 639.2 J/(mol K)
Rotational constants (GHz): 0.500, 0.140, 0.125

43
C14H20F3N5O
H -0.2071 1.6391 -0.9056
H 0.7520 -0.8941 -1.6459
C -1.5252 -1.6116 -0.6470
H -2.7553 -0.1452 2.9225
H 3.7652 0.2835 1.2187
C 3.1868 0.5060 -2.0971
H 0.9619 -2.7012 -0.1301
H 1.9323 1.8544 1.4142
C 0.7463 -0.7486 -0.5635
C 2.8806 0.4862 -0.7357
C 5.4837 0.1891 -1.5225
C -3.3196 1.9124 1.1132
N -2.6530 -0.2833 1.9263
C -3.6445 -0.2390 -0.2213
H 2.3703 -1.8973 -0.1225
H -4.6591 -0.4049 -0.5718
F -2.1420 2.1563 0.5274
H 1.1699 2.5052 -0.9743
N 0.7757 1.5876 -1.1452
H 4.7769 0.3679 -3.5420
C -2.8111 -1.6833 1.5271
H -3.1336 0.3758 -0.9592
C 1.3299 0.9706 1.2049
H 1.6563 0.1546 1.8470
O -1.2500 -2.4107 -1.5272
C 4.5053 0.3552 -2.4964
F -3.2594 2.4291 2.3475
C -2.9014 -1.5801 0.0004
H -4.6569 0.3796 1.6048
H -3.4465 -2.4167 -0.4262
H -1.9623 -2.2747 1.8666
N 5.2195 0.1655 -0.2166
H 0.2976 1.2151 1.4565
C 1.4337 0.6052 -0.2780
N 1.3991 -1.8339 0.1607
H -3.7316 -2.1287 1.9210
C -3.6570 0.4412 1.1603
F -4.2504 2.5911 0.4362
C 3.9416 0.3117 0.1521
N -0.6446 -0.6911 -0.1720
H 2.3944 0.6505 -2.8173
H -0.8914 -0.2599 0.7102
H 6.5232 0.0714 -1.8001

### C[C@@](N)(c1cccnc1)[C@@H](N)NC(=O)[C@H]1CN[C@H](C(F)(F)F)C1, C14H20F3N5O

Harmonic vibrations (cm^-1): 7, 28, 37, 51, 62, 72, 93, 110, 124, 147, 182, 189, 228, 245, 254, 277, 282, 292, 304, 318, 335, 363, 375, 390, 403, 420, 429, 440, 507, 525, 530, 576, 585, 593, 624, 626, 670, 683, 699, 730, 741, 763, 804, 815, 824, 853, 878, 898, 921, 936, 942, 961, 964, 977, 988, 991, 1007, 1011, 1028, 1041, 1046, 1068, 1087, 1101, 1136, 1139, 1145, 1158, 1172, 1206, 1208, 1212, 1221, 1222, 1242, 1254, 1257, 1281, 1291, 1307, 1316, 1336, 1358, 1363, 1370, 1378, 1392, 1406, 1409, 1418, 1451, 1463, 1492, 1506, 1507, 1516, 1530, 1582, 1616, 1637, 1649, 1664, 1738, 3025, 3036, 3073, 3077, 3085, 3098, 3114, 3122, 3134, 3143, 3174, 3189, 3196, 3205, 3470, 3490, 3504, 3551, 3559, 3589
Zero-point energy: 926 kJ/mol
Entropy at 298.15 K (vibrations below 60 cm^-1 counted as 60): 632.1 J/(mol K)
Rotational constants (GHz): 0.376, 0.213, 0.176

43
C14H20F3N5O
C 1.9787 -2.2387 -0.7029
H 3.0040 -2.6180 -0.7260
C 1.5724 -1.9675 0.7413
N -0.6664 -1.4484 -0.0720
C -2.2161 0.3952 -0.5269
C -1.2758 1.3678 0.1667
C -0.6852 2.4154 -0.5447
H -2.4424 -0.3723 -2.3794
H -0.9015 2.5339 -1.5974
H -1.3976 0.5007 2.1466
H -3.9258 0.7958 0.7537
C -0.1238 2.2158 2.0955
F 4.6152 -0.5090 -0.6691
C 0.0765 -1.8404 0.9942
F 4.1912 1.4163 0.2104
N -2.8892 -1.9674 -0.6800
H 1.9305 -2.7333 1.4240
C -3.6610 0.8456 -0.3031
H -3.8510 -1.8776 -0.3776
C -2.0377 -1.0314 0.0568
H -0.9758 0.3080 -2.1645
H -4.3482 0.2206 -0.8735
H -2.5995 -2.9084 -0.4476
N 1.8433 -0.9115 -1.3198
N -1.9641 0.4211 -1.9669
C 3.7507 0.5179 -0.6723
H -0.1476 -1.1689 -0.8963
C 2.3372 0.0785 -0.3562
H -2.2585 -1.0320 1.1241
F 3.8202 1.0757 -1.8889
O -0.3874 -2.0411 2.1059
H 1.1085 3.9360 1.6952
H 3.2593 -0.7871 1.4104
H 1.7142 -0.0145 1.7421
H 1.7289 0.9838 -0.3938
H 2.2974 -0.8376 -2.2200
C 0.4249 3.2031 1.2865
H 0.1238 2.1705 3.1464
H -3.7773 1.8707 -0.6470
C 2.2590 -0.6138 1.0181
N 0.1522 3.3136 -0.0144
C -0.9849 1.2865 1.5288
H 1.3291 -2.9536 -1.2061

### C[C@@](N)(c1cccnc1)[C@H](N)NC(=O)[C@@H]1CN[C@H](C(F)(F)F)C1, C14H20F3N5O

Harmonic vibrations (cm^-1): 11, 25, 30, 48, 64, 69, 84, 99, 114, 174, 179, 209, 221, 234, 257, 284, 294, 303, 315, 328, 336, 347, 371, 393, 403, 414, 436, 458, 472, 503, 520, 535, 576, 579, 602, 626, 639, 665, 698, 724, 730, 757, 785, 817, 840, 860, 882, 888, 912, 914, 949, 956, 965, 979, 988, 999, 1006, 1038, 1040, 1054, 1058, 1073, 1080, 1086, 1120, 1143, 1153, 1159, 1168, 1177, 1200, 1217, 1219, 1237, 1240, 1264, 1274, 1287, 1293, 1311, 1318, 1326, 1347, 1351, 1365, 1369, 1390, 1409, 1432, 1440, 1452, 1457, 1505, 1506, 1507, 1512, 1524, 1552, 1621, 1631, 1642, 1664, 1736, 2993, 2994, 3027, 3082, 3101, 3101, 3114, 3120, 3126, 3144, 3174, 3189, 3198, 3213, 3488, 3501, 3539, 3565, 3584, 3585
Zero-point energy: 925 kJ/mol
Entropy at 298.15 K (vibrations below 60 cm^-1 counted as 60): 634.1 J/(mol K)
Rotational constants (GHz): 0.328, 0.220, 0.170

43
C14H20F3N5O
C -2.2321 1.1545 1.1661
C 1.2418 0.1392 -1.9245
H -1.3000 2.0847 2.9286
O 1.0290 2.1970 2.1627
C 2.0249 0.3118 0.4348
H 3.0502 0.5034 2.1600
F -3.8737 -2.0863 0.3459
H -2.9504 1.9652 1.2448
F -4.2858 -0.1534 -0.5235
C 2.1395 -0.4985 -0.8743
C 1.5524 1.4176 -2.4046
C -0.2790 1.4831 -3.7598
N 2.9523 -0.1934 1.4325
C 0.1027 -0.4677 -2.4358
F -2.3467 -1.0589 -0.7707
N -1.8731 -0.9938 2.0312
H -3.8106 -0.0991 1.9803
C -1.3557 -0.0898 3.0595
H 0.0136 -0.4012 0.7280
H -2.2397 -1.8523 2.4215
C -2.9051 -0.2093 1.3702
H 2.4493 1.9109 -2.0548
C -1.1586 1.2232 2.2830
C 1.7916 -1.9702 -0.6297
H 3.7138 -0.9089 -2.1137
C 0.2670 1.3273 1.7695
H 2.5053 -2.3972 0.0736
C -3.3479 -0.8782 0.0929
H 4.1386 -0.6129 -0.5516
H -0.8611 2.0441 -4.4795
H -2.0754 0.0677 3.8711
H 2.3306 1.3324 0.2160
H -1.5667 -0.2330 -3.7788
N 0.8199 2.0868 -3.2933
N 0.6427 0.3741 0.8796
H -0.1925 -1.4566 -2.1180
H -1.7702 1.2079 0.1814
N 3.5265 -0.3277 -1.3068
H 0.7846 -2.1237 -0.2358
H 1.8697 -2.5284 -1.5624
H 2.5821 -1.0290 1.8674
C -0.6725 0.2138 -3.3685
H -0.4311 -0.4752 3.4857